# Geometry and vibrations (calculated, isolated molecules, Å, at the energy minimum)

## CO[C@@]1(CC(=O)[C@@]2(C(C)C)CCc3ocnc3C2)CCOC1, C17H25NO4

47
CO[C@@]1(CC(=O)[C@@]2(C(C)C)CCc3ocnc3C2)CCOC1 C17H25NO4
H -2.22 0.03 -2.25
H 4.14 -2.08 0.98
H 3.20 1.37 2.05
H 2.76 -0.31 2.42
H -3.69 2.03 -1.19
H 4.04 1.26 -1.36
O 2.24 1.50 -0.33
H 4.14 2.27 0.09
C -2.05 -3.88 1.59
H -3.30 3.30 -0.05
H -3.52 -0.24 -1.09
H -1.36 -2.18 -1.98
C -1.64 0.22 -0.17
H -2.01 -4.86 2.04
C 2.24 0.28 0.41
C -1.79 1.77 -0.17
H 3.30 2.86 -1.36
C -1.02 2.45 -1.30
H -3.09 0.03 1.44
H 5.06 -1.25 -0.29
C 2.88 -0.90 -0.36
H -3.11 -2.40 -1.95
C 3.14 0.36 1.65
O 0.25 -0.45 -1.47
H -3.87 1.74 0.54
C -2.47 -0.44 -1.29
N -2.02 -2.73 2.17
H -1.44 -0.01 2.00
H 0.46 0.94 1.39
O -2.14 -3.84 0.24
C -2.09 -0.34 1.20
H -1.34 2.08 -2.27
C -3.25 2.23 -0.21
C -2.17 -2.51 -0.05
C -2.26 -1.96 -1.42
H 2.22 -1.77 -0.33
H 3.01 -0.63 -1.40
H 0.06 2.29 -1.21
C 4.20 -1.17 0.37
C -2.10 -1.83 1.12
C -0.16 -0.09 -0.39
O 4.42 -0.05 1.22
C 3.50 1.99 -0.75
H 0.68 -0.80 1.42
H -1.21 3.52 -1.27
C 0.79 0.08 0.79
H -1.37 2.12 0.78

Harmonic vibrations (cm^-1): 25, 35, 52, 66, 86, 94, 117, 143, 150, 164, 178, 194, 225, 233, 240, 255, 266, 272, 292, 300, 314, 326, 359, 376, 385, 417, 432, 451, 471, 507, 535, 593, 611, 636, 654, 678, 684, 704, 748, 792, 801, 826, 840, 848, 871, 898, 902, 934, 949, 953, 957, 964, 978, 987, 1001, 1006, 1031, 1057, 1087, 1093, 1100, 1118, 1120, 1144, 1148, 1160, 1169, 1177, 1186, 1192, 1208, 1213, 1227, 1239, 1241, 1262, 1269, 1280, 1285, 1296, 1308, 1322, 1325, 1353, 1358, 1361, 1369, 1388, 1401, 1404, 1412, 1425, 1434, 1448, 1478, 1478, 1491, 1494, 1499, 1500, 1501, 1509, 1509, 1516, 1517, 1524, 1530, 1545, 1698, 1760, 2981, 3009, 3010, 3023, 3033, 3035, 3039, 3051, 3054, 3058, 3082, 3088, 3096, 3098, 3101, 3105, 3111, 3113, 3114, 3119, 3120, 3126, 3136, 3148, 3282
Zero-point energy: 1065.1 kJ/mol
Entropy at 298.15 K (vibrations below 60 cm^-1 counted as 60): 621.5 J/(mol K)
Rotational constants (GHz): 0.404, 0.215, 0.165

## CO[C@@]1(CC(=O)[C@]2(C(C)C)CCc3ocnc3C2)CCOC1, C17H25NO4

47
CO[C@@]1(CC(=O)[C@]2(C(C)C)CCc3ocnc3C2)CCOC1 C17H25NO4
H 2.60 -1.53 -0.68
C 1.66 -1.74 -1.20
C -1.46 1.03 4.30
H 1.55 2.55 -1.17
C -0.41 -0.47 -2.03
C 1.99 -2.39 -2.54
N -2.22 1.28 -2.59
O -0.09 1.39 4.33
O -0.90 3.08 -2.64
H -2.42 -1.63 2.84
O -0.47 -0.99 2.48
H -2.02 1.76 4.88
H 0.65 -2.30 0.65
C -0.12 1.99 -2.37
C -2.15 2.56 -2.76
H -1.14 -1.00 -1.41
C 0.87 0.22 0.10
H 0.91 1.96 2.63
H -1.96 -1.56 1.13
C 0.53 1.05 3.08
H 2.55 -3.31 -2.36
H 1.41 -3.63 -0.20
C -0.55 0.41 2.21
H -0.48 1.77 0.55
H -1.30 0.27 0.20
H -1.28 -2.81 2.18
C -1.60 -1.77 2.14
C 1.34 2.06 -2.13
H 1.92 0.27 -3.15
H 1.09 -2.67 -3.09
H 1.85 2.64 -2.90
C 0.86 -2.71 -0.34
H 2.86 0.59 -1.70
C 0.96 -0.36 -1.33
C -0.90 0.90 -2.34
C -1.82 1.03 2.82
H -1.60 0.03 4.73
H -1.92 2.05 2.46
H 1.35 0.36 3.24
H 2.60 -1.76 -3.18
C 1.86 0.62 -2.12
H -0.30 -1.05 -2.94
H -2.73 0.49 2.58
C -0.44 0.68 0.72
H -0.09 -2.97 -0.81
O 1.91 0.35 0.72
H -2.94 3.25 -2.97

Harmonic vibrations (cm^-1): 14, 39, 45, 63, 84, 92, 116, 126, 143, 161, 179, 187, 201, 232, 240, 256, 266, 284, 292, 297, 324, 330, 346, 364, 386, 413, 417, 463, 494, 498, 514, 595, 624, 636, 652, 677, 684, 698, 755, 769, 807, 836, 845, 879, 883, 898, 906, 935, 938, 945, 948, 965, 975, 985, 995, 1017, 1028, 1054, 1078, 1094, 1110, 1121, 1124, 1132, 1142, 1161, 1173, 1181, 1183, 1187, 1202, 1208, 1215, 1220, 1225, 1246, 1264, 1279, 1288, 1297, 1312, 1321, 1328, 1352, 1369, 1372, 1376, 1387, 1389, 1408, 1412, 1424, 1429, 1451, 1475, 1481, 1491, 1495, 1502, 1504, 1505, 1507, 1509, 1519, 1522, 1524, 1529, 1546, 1698, 1748, 3007, 3016, 3028, 3030, 3037, 3040, 3050, 3051, 3056, 3059, 3064, 3070, 3084, 3089, 3101, 3105, 3108, 3114, 3118, 3121, 3126, 3128, 3132, 3135, 3283
Zero-point energy: 1064.4 kJ/mol
Entropy at 298.15 K (vibrations below 60 cm^-1 counted as 60): 624.5 J/(mol K)
Rotational constants (GHz): 0.388, 0.226, 0.181

## CO[C@]1(C[C@@H](F)c2nnns2)CC[C@H](C(C)=O)CC1, C12H18FN3O2S

37
CO[C@]1(C[C@@H](F)c2nnns2)CC[C@H](C(C)=O)CC1 C12H18FN3O2S
C 1.29 1.38 1.73
H 3.06 0.58 0.82
H -0.70 -2.38 0.25
C -0.83 0.27 0.96
C -0.11 -0.36 -0.23
F 0.89 -3.12 -1.50
C 1.37 -0.55 0.11
C 1.31 3.37 3.38
N -2.37 -2.83 -2.91
H -1.15 1.54 -2.73
H -0.80 -0.44 1.78
S -0.98 -4.90 -2.80
N -2.50 -4.98 -3.50
H -1.89 0.42 0.72
C 2.02 0.76 0.56
H 0.44 3.93 3.05
H 1.33 0.70 2.59
C -0.19 1.59 1.39
O -0.10 0.51 -1.37
C -1.36 0.96 -1.84
H 2.03 1.46 -0.27
N -3.08 -3.84 -3.48
H 1.89 -0.95 -0.75
H 2.03 4.06 3.80
O 2.89 3.15 1.61
H 0.11 -1.59 -2.54
C -0.22 -2.35 -1.82
H -0.27 2.32 0.58
H -1.86 1.60 -1.11
H 1.44 -1.30 0.91
H -1.85 -1.52 -0.75
H -0.74 1.99 2.25
C -1.21 -3.25 -2.49
H 0.98 2.65 4.13
C -0.79 -1.69 -0.58
C 1.93 2.68 2.18
H -2.02 0.14 -2.11

Harmonic vibrations (cm^-1): 22, 30, 41, 44, 58, 85, 116, 123, 129, 169, 184, 186, 189, 229, 261, 270, 313, 328, 356, 396, 407, 431, 454, 466, 498, 528, 556, 579, 586, 620, 646, 662, 713, 744, 786, 799, 814, 844, 894, 927, 942, 944, 959, 982, 994, 1022, 1039, 1054, 1064, 1098, 1103, 1120, 1131, 1165, 1169, 1184, 1191, 1206, 1223, 1238, 1247, 1270, 1285, 1296, 1308, 1320, 1332, 1349, 1369, 1375, 1382, 1391, 1401, 1408, 1417, 1464, 1474, 1476, 1482, 1483, 1486, 1490, 1501, 1504, 1515, 1523, 1769, 2984, 3014, 3029, 3034, 3036, 3045, 3056, 3067, 3074, 3081, 3082, 3089, 3098, 3108, 3115, 3117, 3137, 3161
Zero-point energy: 789.3 kJ/mol
Entropy at 298.15 K (vibrations below 60 cm^-1 counted as 60): 594.2 J/(mol K)
Rotational constants (GHz): 1.065, 0.137, 0.130